Calculated enthalpies of isomers (isolated molecules, 298.15 K, from a machine-learned potential, ±1.1 kJ/mol):

C14H17N

isomer: ΔH relative to the lowest isomer listed (kJ/mol)
CC(C)(C)c1cccc(/C=C/CC#N)c1: 0.0
CC(C)(C)c1cccc(/C=C\CC#N)c1: 4.7

C14H21N3

Cc1ncnc(CC[C@@H]2CC[C@H]3CCC[C@H]32)n1: 0.0
Cc1ncnc(CC[C@@H]2CC[C@@H]3CCC[C@H]23)n1: 6.4
Cc1ncnc(CC[C@@H]2CC[C@@H]3CCC[C@@H]23)n1: 37.5
Cc1ncnc(CC[C@@H]2CC[C@H]3CCC[C@@H]32)n1: 44.4